Calculated conformers (gas phase, atoms numbered as in the SMILES, hydrogens last, from a machine-learned potential, ±0.004 eV):

N#CC[C@H](N)Cl

| conformer | shape | relative energy (eV) |
| --- | --- | --- |
| 1 | C2-C3-C4-N5 55°; C3-C4-N5-H10 178° | 0.000 |
| 2 | C2-C3-C4-N5 -64°; C3-C4-N5-H10 -61° | 0.038 |
| 3 | C2-C3-C4-N5 -174°; C3-C4-N5-H10 177° | 0.050 |
| 4 | C2-C3-C4-N5 -63°; C3-C4-N5-H10 60° | 0.155 |
| 5 | C2-C3-C4-N5 -59°; C3-C4-N5-H10 70° | 0.178 |

N#CC[C@H](N)[SiH3]

| conformer | shape | relative energy (eV) |
| --- | --- | --- |
| 1 | C2-C3-C4-N5 -55°; C3-C4-N5-H10 59° | 0.000 |
| 2 | C2-C3-C4-N5 64°; C3-C4-N5-H10 -70° | 0.051 |
| 3 | C2-C3-C4-N5 -172°; C3-C4-N5-H10 59° | 0.063 |
| 4 | C2-C3-C4-N5 -62°; C3-C4-N5-H10 -78° | 0.104 |
| 5 | C2-C3-C4-N5 63°; C3-C4-N5-H10 -177° | 0.105 |

N#CC[C@H](N)c1ccc(C(F)(F)F)cc1

| conformer | shape | relative energy (eV) |
| --- | --- | --- |
| 1 | C2-C3-C4-N5 -60°; C3-C4-N5-H19 62°; C3-C4-C6-C7 81°; C8-C9-C10-F11 -35° | 0.000 |
| 2 | C2-C3-C4-N5 -175°; C3-C4-N5-H19 65°; C3-C4-C6-C7 -96°; C8-C9-C10-F11 24° | 0.036 |
| 3 | C2-C3-C4-N5 61°; C3-C4-N5-H19 -179°; C3-C4-C6-C7 -95°; C8-C9-C10-F11 -35° | 0.046 |
| 4 | C2-C3-C4-N5 60°; C3-C4-N5-H19 -179°; C3-C4-C6-C7 -95°; C8-C9-C10-F11 -33° | 0.075 |
| 5 | C2-C3-C4-N5 -173°; C3-C4-N5-H19 176°; C3-C4-C6-C7 -103°; C8-C9-C10-F11 -103° | 0.088 |